Calculated positions (Å), displacements from the relaxed shape (Å), forces (kcal/mol/Å, ±0.2) and work on the way back, half of force times distance (kcal/mol), a distorted molecule. Atoms in the order of the SMILES, hydrogens last

**FC/C=C/Cc1ccccc1**

atom x y z dx dy dz Fx Fy Fz work
F1 -1.272 -3.851 -0.009 0.209 -0.100 -0.061 -412.6 -141.9 96.0 38.9
C2 -0.299 -3.328 -0.251 -0.109 0.057 0.075 426.1 97.3 -54.0 22.5
C3 0.030 -1.886 -0.373 0.103 0.019 0.015 -64.4 32.2 10.2 2.9
C4 0.292 -1.265 -1.555 0.050 -0.006 -0.045 -8.6 -82.0 27.4 0.6
C5 0.379 0.145 -1.663 -0.036 -0.083 -0.009 85.3 92.0 -1.4 5.3
C6 0.307 0.987 -0.381 0.119 -0.018 0.008 -302.2 -33.9 -141.9 18.2
C7 -1.190 1.511 0.048 -0.098 0.079 0.085 117.2 -80.6 -84.2 12.5
C8 -1.291 2.097 1.224 0.019 -0.024 0.073 -79.4 -10.2 -78.4 3.5
C9 -0.267 2.422 1.947 -0.020 0.033 -0.060 154.2 8.8 105.3 4.6
C10 1.051 1.954 1.712 0.017 -0.013 0.046 -79.1 -5.5 -64.0 2.1
C11 1.188 1.231 0.410 -0.059 -0.049 -0.066 249.5 63.0 200.0 15.5
H12 0.416 -3.716 0.654 -0.068 0.095 0.237 -0.1 19.8 -45.4 4.4
H13 0.015 -3.740 -1.207 0.003 0.099 0.090 31.4 -5.5 -12.9 0.8
H14 -0.281 -1.325 0.558 -0.035 0.035 0.025 18.8 -1.5 -28.4 0.7
H15 0.469 -1.876 -2.491 0.071 -0.039 -0.074 -7.5 15.3 28.1 1.6
H16 1.505 0.414 -1.989 0.084 -0.010 0.043 -53.8 -11.9 -3.4 2.3
H17 -0.329 0.501 -2.410 -0.059 -0.079 0.021 4.8 6.2 -3.3 0.4
H18 -1.906 1.227 -0.699 0.016 0.006 0.000 -15.8 6.6 6.7 0.1
H19 -2.213 2.483 1.415 0.095 0.036 0.008 -58.5 21.5 25.7 2.3
H20 -0.478 2.950 2.861 -0.063 0.025 -0.070 6.2 6.1 6.3 0.3
H21 1.847 2.135 2.381 -0.018 -0.041 0.057 16.9 3.1 7.3 0.0
H22 2.264 0.950 0.185 0.019 -0.002 -0.029 -28.4 1.0 4.3 0.3

Sum of the work: 140.0 kcal/mol. Energy above the relaxed shape: 131.3 kcal/mol